Calculated positions (Å), relaxed molecules. Atoms in the order of the SMILES, hydrogens last

C1: at (2.838, 0.019, 0.814)
C2: at (1.575, -0.443, 0.249)
C3: at (0.529, -0.816, -0.221)
C4: at (-0.737, -1.271, -0.793)
O5: at (-1.386, -0.282, -1.584)
C6: at (-1.933, 0.762, -0.917)
C7: at (-1.875, 0.993, 0.394)
Br8: at (-2.742, 2.501, 1.114)
H9: at (2.675, 0.869, 1.473)
H10: at (3.310, -0.775, 1.390)
H11: at (3.523, 0.322, 0.025)
H12: at (-0.566, -2.102, -1.471)
H13: at (-1.415, -1.603, -0.002)
H14: at (-2.456, 1.426, -1.589)
H15: at (-1.341, 0.400, 1.117)

Bonds of each atom but hydrogen, with their lengths:
C1: C2 1.459, H9 1.088, H10 1.089, H11 1.088
C2: C1 1.459, C3 1.206
C3: C2 1.206, C4 1.462
C4: C3 1.462, O5 1.423, H12 1.086, H13 1.093
O5: C4 1.423, C6 1.354
C6: O5 1.354, C7 1.332, H14 1.080
C7: C6 1.332, Br8 1.883, H15 1.077
Br8: C7 1.883

Double bond: C6=C7
Triple bond: C2#C3

C6=C7 E: O5 and Br8 on opposite sides

SMILES: CC#CCO/C=C/Br

---

C1: at (-1.641, -0.529, -4.034)
C2: at (-1.282, -0.480, -2.620)
C3: at (-0.978, -0.457, -1.454)
C4: at (-0.591, -0.401, -0.055)
C5: at (-1.016, 0.856, 0.715)
C6: at (-0.082, 0.869, 1.930)
C7: at (1.270, 0.447, 1.359)
C8: at (2.225, -0.226, 2.312)
F9: at (1.596, -1.319, 2.897)
C10: at (0.925, -0.458, 0.174)
O11: at (1.720, -1.100, -0.457)
H12: at (-1.928, 0.457, -4.394)
H13: at (-2.477, -1.207, -4.196)
H14: at (-0.799, -0.877, -4.629)
H15: at (-0.981, -1.279, 0.474)
H16: at (-0.839, 1.733, 0.090)
H17: at (-2.069, 0.840, 0.983)
H18: at (-0.413, 0.128, 2.658)
H19: at (-0.049, 1.837, 2.425)
H20: at (1.785, 1.313, 0.929)
H21: at (3.099, -0.594, 1.779)
H22: at (2.527, 0.445, 3.115)

Bonds of each atom but hydrogen, with their lengths:
C1: C2 1.460, H12 1.088, H13 1.088, H14 1.088
C2: C1 1.460, C3 1.205
C3: C2 1.205, C4 1.453
C4: C3 1.453, C5 1.534, C10 1.534, H15 1.097
C5: C4 1.534, C6 1.533, H16 1.091, H17 1.087
C6: C5 1.533, C7 1.527, H18 1.090, H19 1.088
C7: C6 1.527, C8 1.508, C10 1.530, H20 1.095
C8: C7 1.508, F9 1.390, H21 1.088, H22 1.089
F9: C8 1.390
C10: C4 1.534, C7 1.530, O11 1.201
O11: C10 1.201

Double bond: C10=O11
Triple bond: C2#C3

C7 [C@@H]: H20, C8, C10 clockwise seen from C6

SMILES: CC#C[C@@H]1CC[C@@H](CF)C1=O